Bond dissociation enthalpy by substituent, computed (isolated molecules, 298.15 K, from a machine-learned potential, ±0.5 kcal/mol):

substituent: molecule | product | bond dissociation enthalpy (kcal/mol)
- formyl: O=CCNC(=O)C[N+](=O)[O-] | O=C[CH]NC(=O)C[N+](=O)[O-] + [H] | 80.5
- ethynyl: C#CCNC(=O)C[N+](=O)[O-] | C#C[CH]NC(=O)C[N+](=O)[O-] + [H] | 82.6
- carboxy: O=C(O)CNC(=O)C[N+](=O)[O-] | O=C(O)[CH]NC(=O)C[N+](=O)[O-] + [H] | 85.3
- nitro: O=C(C[N+](=O)[O-])NC[N+](=O)[O-] | O=C(C[N+](=O)[O-])N[CH][N+](=O)[O-] + [H] | 90.6
- H: CNC(=O)C[N+](=O)[O-] | [CH2]NC(=O)C[N+](=O)[O-] + [H] | 94.1